Acidities of C=C(C=O)C1(C#CNC(=O)NC2Cc3n[nH]nc32)CCC1CN, computed (gas phase, 298.15 K, ±0.8 kcal/mol):

ion formed: atom, deprotonation enthalpy (kcal/mol)
- C=C(C=O)C1(C#CNC(=O)NC2Cc3n[n-]nc32)CCC1CN: N, 332.9
- C=C(C=O)C1(C#C[N-]C(=O)NC2Cc3n[nH]nc32)CCC1CN: N, 338.0
- C=C(C=O)C1(C#CNC(=O)[N-]C2Cc3n[nH]nc32)CCC1CN: N, 345.7